Conformers, computed (gas phase, atoms numbered as in the SMILES, hydrogens last, ±0.1 kcal/mol)

C=CC/C=C/SC(C=C)C=C

conformer: shape, ΔE (kcal/mol)
1: C1-C2-C3-C4 -117°; C2-C3-C4-C5 -113°; C4-C5-S6-C7 142°; C5-S6-C7-C8 -167°; S6-C7-C8-C9 -127°, 0.00
2: C1-C2-C3-C4 -11°; C2-C3-C4-C5 120°; C4-C5-S6-C7 143°; C5-S6-C7-C8 -166°; S6-C7-C8-C9 -126°, 0.06
3: C1-C2-C3-C4 116°; C2-C3-C4-C5 122°; C4-C5-S6-C7 140°; C5-S6-C7-C8 -67°; S6-C7-C8-C9 -118°, 0.23
4: C1-C2-C3-C4 118°; C2-C3-C4-C5 119°; C4-C5-S6-C7 142°; C5-S6-C7-C8 -66°; S6-C7-C8-C9 116°, 0.24
5: C1-C2-C3-C4 117°; C2-C3-C4-C5 117°; C4-C5-S6-C7 172°; C5-S6-C7-C8 71°; S6-C7-C8-C9 0°, 0.91

COP(=O)(Cc1cccs1)OC

1: C1-O2-P3-O4 30°; O2-P3-C5-C6 60°; P3-C5-C6-C7 64°; O2-P3-O11-C12 -77°, 0.00
2: C1-O2-P3-O4 -30°; O2-P3-C5-C6 175°; P3-C5-C6-C7 54°; O2-P3-O11-C12 81°, 1.76
3: C1-O2-P3-O4 -54°; O2-P3-C5-C6 -62°; P3-C5-C6-C7 81°; O2-P3-O11-C12 -164°, 1.79
4: C1-O2-P3-O4 -26°; O2-P3-C5-C6 167°; P3-C5-C6-C7 60°; O2-P3-O11-C12 158°, 1.95
5: C1-O2-P3-O4 -41°; O2-P3-C5-C6 -169°; P3-C5-C6-C7 -49°; O2-P3-O11-C12 55°, 2.70

CC(=O)N[C@@H]1CCCN(/C=N/O)C1

1: C1-C2-N4-C5 179°; C2-N4-C5-C6 -78°; C8-N9-C10-N11 146°; C10-N11-O12-H26 177°, 0.00
2: C1-C2-N4-C5 -179°; C2-N4-C5-C6 -163°; C8-N9-C10-N11 8°; C10-N11-O12-H26 178°, 0.87
3: C1-C2-N4-C5 -172°; C2-N4-C5-C6 -161°; C8-N9-C10-N11 -8°; C10-N11-O12-H26 -177°, 0.94
4: C1-C2-N4-C5 -176°; C2-N4-C5-C6 -157°; C8-N9-C10-N11 -145°; C10-N11-O12-H26 180°, 1.62
5: C1-C2-N4-C5 -178°; C2-N4-C5-C6 62°; C8-N9-C10-N11 147°; C10-N11-O12-H26 -178°, 2.08

CC(=O)N[C@@H]1CCCN(/C=N\O)C1

1: C1-C2-N4-C5 -180°; C2-N4-C5-C6 -76°; C8-N9-C10-N11 -167°; C10-N11-O12-H26 178°, 0.00
2: C1-C2-N4-C5 175°; C2-N4-C5-C6 -80°; C8-N9-C10-N11 -48°; C10-N11-O12-H26 -177°, 0.95
3: C1-C2-N4-C5 179°; C2-N4-C5-C6 -78°; C8-N9-C10-N11 178°; C10-N11-O12-H26 -176°, 2.75
4: C1-C2-N4-C5 -179°; C2-N4-C5-C6 -155°; C8-N9-C10-N11 178°; C10-N11-O12-H26 -176°, 2.90
5: C1-C2-N4-C5 -176°; C2-N4-C5-C6 61°; C8-N9-C10-N11 43°; C10-N11-O12-H26 178°, 3.68

C=C/C=C(/C(=O)c1ccc(F)cc1)[Si](C)(C)C

1: C1-C2-C3-C4 -179°; C3-C4-C5-O6 -138°; C4-C5-C7-C8 27°; C3-C4-Si14-C15 92°, 0.00
2: C1-C2-C3-C4 -180°; C3-C4-C5-O6 -128°; C4-C5-C7-C8 18°; C3-C4-Si14-C15 67°, 0.15

C=C/C=C(\C(=O)c1ccc(F)cc1)[Si](C)(C)C

1: C1-C2-C3-C4 -179°; C3-C4-C5-O6 -116°; C4-C5-C7-C8 -177°; C3-C4-Si14-C15 105°, 0.00
2: C1-C2-C3-C4 179°; C3-C4-C5-O6 98°; C4-C5-C7-C8 5°; C3-C4-Si14-C15 -168°, 1.08
3: C1-C2-C3-C4 -35°; C3-C4-C5-O6 112°; C4-C5-C7-C8 -5°; C3-C4-Si14-C15 12°, 2.58